Geometry, calculated (gas phase, Å, at the energy minimum):

C[C@@H]1CCC[C@H](Oc2ccccc2)CC1, C14H20O

35
C[C@@H]1CCC[C@H](Oc2ccccc2)CC1 C14H20O
C -2.9703 -2.8166 1.0267
C -2.4022 -1.4053 0.9340
C -3.1786 -0.6139 -0.1161
C -2.6798 0.7977 -0.4160
C -1.3400 0.8233 -1.1519
C -0.1195 0.8343 -0.2464
O 0.9729 0.5055 -1.1122
C 2.2348 0.8521 -0.7425
C 2.5712 1.5324 0.4265
C 3.9074 1.8460 0.6772
C 4.9060 1.4896 -0.2155
C 4.5608 0.8065 -1.3808
C 3.2393 0.4878 -1.6434
C -0.1792 -0.1268 0.9395
C -0.8927 -1.4549 0.6881
H -4.0450 -2.7992 1.2092
H -2.7992 -3.3567 0.0934
H -2.4978 -3.3809 1.8306
H -2.5518 -0.9129 1.9024
H -4.2227 -0.5636 0.2033
H -3.1719 -1.1831 -1.0523
H -3.4258 1.2913 -1.0402
H -2.6220 1.3851 0.5055
H -1.2745 1.6975 -1.8001
H -1.2678 -0.0493 -1.8042
H 0.0281 1.8521 0.1259
H 1.8193 1.8164 1.1457
H 4.1582 2.3743 1.5867
H 5.9372 1.7366 -0.0104
H 5.3260 0.5230 -2.0898
H 2.9551 -0.0378 -2.5436
H -0.6650 0.3813 1.7773
H 0.8473 -0.3152 1.2552
H -0.4714 -2.2027 1.3633
H -0.6866 -1.8137 -0.3250

Rotational constants (GHz): 1.539, 0.269, 0.258

C[C@@H]1CCC[C@@](P(C)C)(S(C)(=O)=O)C1, C10H21O2PS

35
C[C@@H]1CCC[C@@](P(C)C)(S(C)(=O)=O)C1 C10H21O2PS
C -1.9009 0.9270 2.6056
C -1.4975 0.0370 1.4391
C -0.9549 -1.3013 1.9260
C -0.4947 -2.1763 0.7671
C 0.5930 -1.4601 -0.0306
C 0.1898 -0.0654 -0.5410
P 1.7140 0.7617 -1.3138
C 1.3474 2.5508 -1.1621
C 2.9275 0.6237 0.0610
S -1.0105 -0.1760 -1.8951
C -0.2948 -1.2521 -3.1043
O -2.2181 -0.8089 -1.4387
O -1.1020 1.1349 -2.4822
C -0.4553 0.7647 0.5825
H -2.6746 0.4522 3.2091
H -2.2861 1.8853 2.2567
H -1.0439 1.1245 3.2541
H -2.3747 -0.1574 0.8217
H -1.7188 -1.8163 2.5114
H -0.1090 -1.1179 2.6001
H -0.0857 -3.1160 1.1419
H -1.3440 -2.4168 0.1287
H 1.4431 -1.3142 0.6393
H 0.9587 -2.0773 -0.8536
H 1.1771 2.8642 -0.1324
H 2.2145 3.0855 -1.5503
H 0.4833 2.7983 -1.7727
H 2.5165 0.8943 1.0345
H 3.7340 1.3193 -0.1743
H 3.3573 -0.3741 0.1109
H -0.2645 -2.2663 -2.7188
H 0.6899 -0.8912 -3.3846
H -0.9823 -1.1924 -3.9452
H 0.3569 1.0832 1.2459
H -0.8905 1.6736 0.1641

Rotational constants (GHz): 0.654, 0.530, 0.426

C[C@@H]1CCC[C@@H](P(C)C)[C@@H](COc2cccnc2S(C)(=O)=O)OC1, C17H28NO4PS

52
C[C@@H]1CCC[C@@H](P(C)C)[C@@H](COc2cccnc2S(C)(=O)=O)OC1 C17H28NO4PS
C -1.5534 -3.5667 -2.4046
C -0.5270 -3.1565 -1.3546
C -1.2098 -2.7988 -0.0315
C -0.2884 -2.7766 1.2065
C -0.0345 -1.4089 1.8546
C 0.9674 -0.4580 1.1843
P 2.7810 -0.6800 1.5588
C 3.0086 -2.4900 1.7620
C 2.7613 -0.1977 3.3316
C 0.7204 -0.3350 -0.3110
C 1.3725 0.8880 -0.9388
O 0.8235 2.0545 -0.3038
C 0.1296 2.9244 -1.0575
C 0.5569 3.4256 -2.2824
C -0.2302 4.3754 -2.9203
C -1.4102 4.7973 -2.3225
N -1.8380 4.3145 -1.1521
C -1.0853 3.4033 -0.5548
S -1.7084 2.7025 0.9685
C -3.2341 3.5511 1.2049
O -0.8272 3.0498 2.0428
O -2.0002 1.3181 0.7138
O 1.2270 -1.4753 -0.9943
C 0.3223 -2.0330 -1.9320
H -2.2753 -2.7638 -2.5664
H -2.1039 -4.4510 -2.0865
H -1.0806 -3.7903 -3.3622
H 0.1354 -4.0068 -1.1633
H -1.7449 -1.8497 -0.1331
H -1.9845 -3.5510 0.1322
H -0.7503 -3.3982 1.9764
H 0.6537 -3.2591 0.9544
H 0.2873 -1.5750 2.8854
H -0.9907 -0.8818 1.9214
H 0.7736 0.5394 1.5952
H 2.9142 -2.9829 0.7963
H 4.0208 -2.6545 2.1327
H 2.3042 -2.9299 2.4687
H 2.5213 0.8615 3.4172
H 2.0419 -0.7716 3.9179
H 3.7547 -0.3553 3.7512
H -0.3574 -0.2452 -0.4669
H 1.1610 0.9030 -2.0090
H 2.4484 0.8795 -0.7765
H 1.4918 3.0928 -2.7101
H 0.0751 4.7937 -3.8682
H -2.0400 5.5389 -2.7930
H -3.8958 3.3577 0.3680
H -3.6283 3.1234 2.1247
H -3.0436 4.6126 1.3187
H 0.9198 -2.4168 -2.7609
H -0.3317 -1.2477 -2.3320

Rotational constants (GHz): 0.282, 0.142, 0.129

C[C@@H]1CCC[C@@H](P(C)C)[C@H](COc2cccnc2S(C)(=O)=O)OC1, C17H28NO4PS

52
C[C@@H]1CCC[C@@H](P(C)C)[C@H](COc2cccnc2S(C)(=O)=O)OC1 C17H28NO4PS
C 4.0788 0.8677 0.0607
C 3.2063 0.2637 1.1556
C 3.0366 -1.2406 0.9396
C 2.2662 -1.9663 2.0513
C 0.8021 -2.3019 1.7322
C -0.0623 -1.2099 1.0977
P -1.7542 -1.8031 0.5555
C -1.2887 -2.9942 -0.7566
C -2.2221 -2.9787 1.8928
C -0.1784 0.0337 1.9883
C -1.1614 1.0715 1.4623
O -0.8813 1.2904 0.0809
C -1.7836 1.9318 -0.6681
C -2.9263 2.5739 -0.2057
C -3.7525 3.1993 -1.1334
C -3.4212 3.1714 -2.4786
N -2.3216 2.5592 -2.9334
C -1.5404 1.9642 -2.0502
S -0.0752 1.1567 -2.6810
C -0.1993 1.4012 -4.4208
O -0.1821 -0.2510 -2.4164
O 1.0744 1.8686 -2.2018
O 1.0754 0.6190 2.2942
C 1.8924 1.0234 1.1908
H 3.5912 0.7739 -0.9112
H 4.2608 1.9281 0.2375
H 5.0431 0.3625 0.0092
H 3.6974 0.4061 2.1242
H 4.0382 -1.6692 0.8619
H 2.5619 -1.4133 -0.0327
H 2.7596 -2.9162 2.2687
H 2.3186 -1.3738 2.9632
H 0.8002 -3.1583 1.0538
H 0.3268 -2.6427 2.6554
H 0.3759 -0.9012 0.1444
H -0.5996 -3.7651 -0.4114
H -2.1976 -3.4777 -1.1147
H -0.8431 -2.4454 -1.5844
H -2.3268 -2.4496 2.8405
H -1.5099 -3.7937 2.0185
H -3.1953 -3.4008 1.6422
H -0.5654 -0.2711 2.9667
H -1.0357 2.0037 2.0175
H -2.1838 0.7047 1.5666
H -3.1657 2.5909 0.8463
H -4.6487 3.7073 -0.8086
H -4.0450 3.6495 -3.2201
H -1.1038 0.9313 -4.7908
H 0.6883 0.9100 -4.8148
H -0.1900 2.4629 -4.6406
H 1.3728 0.9069 0.2418
H 2.0937 2.0903 1.3149

Rotational constants (GHz): 0.280, 0.170, 0.143

C[C@@H]1CCC[C@H](P(C)C)[C@H](COc2cccnc2S(C)(=O)=O)OC1, C17H28NO4PS

52
C[C@@H]1CCC[C@H](P(C)C)[C@H](COc2cccnc2S(C)(=O)=O)OC1 C17H28NO4PS
C 0.5046 3.2289 0.5627
C 1.3534 2.3875 -0.3868
C 0.7892 2.3979 -1.8162
C -0.6114 1.7877 -2.0006
C -0.6422 0.3656 -2.5841
C 0.3335 -0.6554 -1.9958
P 0.4053 -2.3013 -2.8801
C 1.2605 -1.7830 -4.4214
C -1.2918 -2.4970 -3.5648
C 0.2175 -0.8862 -0.4837
C -1.0969 -1.5114 -0.0702
O -1.0866 -1.8182 1.3249
C -1.2943 -0.8035 2.1944
C -2.3542 0.0921 2.1184
C -2.4907 1.0477 3.1150
C -1.5764 1.0776 4.1595
N -0.5592 0.2171 4.2488
C -0.4333 -0.6875 3.2886
S 0.9664 -1.7952 3.4098
C 1.7631 -1.2663 4.8919
O 0.4842 -3.1281 3.6128
O 1.8483 -1.5158 2.3111
O 0.2962 0.3207 0.2521
C 1.5467 0.9915 0.1841
H 0.9955 3.3231 1.5318
H -0.4684 2.7692 0.7330
H 0.3456 4.2307 0.1630
H 2.3504 2.8386 -0.4348
H 1.4976 1.9035 -2.4883
H 0.7608 3.4420 -2.1352
H -1.1819 2.4163 -2.6879
H -1.1453 1.8057 -1.0533
H -0.4289 0.4394 -3.6543
H -1.6654 -0.0103 -2.5128
H 1.3494 -0.2797 -2.1581
H 2.2959 -1.5311 -4.1949
H 1.2658 -2.6217 -5.1171
H 0.7824 -0.9313 -4.9070
H -1.6051 -1.6526 -4.1784
H -1.2962 -3.3962 -4.1807
H -2.0173 -2.6444 -2.7655
H 1.0208 -1.5588 -0.1633
H -1.9324 -0.8536 -0.3170
H -1.2351 -2.4691 -0.5667
H -3.0572 0.0419 1.2998
H -3.3032 1.7591 3.0869
H -1.6553 1.8097 4.9508
H 1.0903 -1.3943 5.7326
H 2.0758 -0.2330 4.7932
H 2.6211 -1.9308 4.9729
H 1.9524 1.0454 1.1972
H 2.2559 0.4169 -0.4163

Rotational constants (GHz): 0.308, 0.150, 0.129

C[C@@H]1CCC[C@H]([P@](C)C[Si](C)(C)C)CO1, C12H27OPSi

42
C[C@@H]1CCC[C@H]([P@](C)C[Si](C)(C)C)CO1 C12H27OPSi
C 2.6834 1.2000 -4.3812
C 2.5351 -0.0090 -3.4747
C 1.2175 -0.7394 -3.7158
C 0.8426 -1.7212 -2.6084
C 0.0881 -1.0736 -1.4457
C 0.8995 -0.0979 -0.5945
P -0.1952 0.7985 0.6171
C 1.1012 1.3898 1.7823
C -0.8562 -0.6029 1.6085
Si -2.1488 -0.1624 2.9029
C -2.5549 -1.7233 3.8480
C -1.5544 1.1379 4.1078
C -3.6705 0.4668 2.0243
C 1.6432 0.9336 -1.4399
O 2.7441 0.3448 -2.1111
H 3.6583 1.6623 -4.2410
H 2.5810 0.9073 -5.4265
H 1.9140 1.9416 -4.1643
H 3.3506 -0.7067 -3.6760
H 1.3159 -1.2646 -4.6678
H 0.4064 -0.0178 -3.8523
H 1.7416 -2.2193 -2.2373
H 0.2007 -2.4984 -3.0273
H -0.2958 -1.8674 -0.8036
H -0.7864 -0.5504 -1.8502
H 1.6564 -0.6533 -0.0289
H 0.6329 1.8311 2.6592
H 1.7097 2.1600 1.3116
H 1.7500 0.5717 2.1022
H -1.3822 -1.2720 0.9201
H -0.0341 -1.1779 2.0500
H -2.8889 -2.5160 3.1769
H -3.3490 -1.5444 4.5745
H -1.6841 -2.0923 4.3920
H -2.2854 1.2607 4.9090
H -0.6024 0.8650 4.5650
H -1.4329 2.1071 3.6222
H -3.4378 1.3541 1.4340
H -4.4537 0.7303 2.7369
H -4.0754 -0.2864 1.3468
H 2.0608 1.7156 -0.8059
H 0.9552 1.4184 -2.1387

Rotational constants (GHz): 1.094, 0.194, 0.180